## Computed conformers (isolated molecules, atoms numbered as in the SMILES, hydrogens last, machine-learned potential, ±0.4 kJ/mol)

### O=C[C@@H]1NC(=O)[C@H]1CCO

conformer: shape | energy above the lowest (kJ/mol)
1: O1-C2-C3-N4 -149°; C5-C7-C8-C9 -69°; C7-C8-C9-O10 75°; C8-C9-O10-H19 -60°; hydrogen bond O10-H···O6 1.96 Å | 0.00
2: O1-C2-C3-N4 -5°; C5-C7-C8-C9 -179°; C7-C8-C9-O10 -57°; C8-C9-O10-H19 -176° | 3.82
3: O1-C2-C3-N4 -152°; C5-C7-C8-C9 63°; C7-C8-C9-O10 -44°; C8-C9-O10-H19 -55° | 7.20
4: O1-C2-C3-N4 -5°; C5-C7-C8-C9 -74°; C7-C8-C9-O10 -66°; C8-C9-O10-H19 166° | 8.59
5: O1-C2-C3-N4 -6°; C5-C7-C8-C9 172°; C7-C8-C9-O10 56°; C8-C9-O10-H19 69° | 10.52

### O=C[C@@H]1NC(=O)[C@@H]1c1ccc(C(F)(F)F)cc1

1: O1-C2-C3-N4 -6°; C5-C7-C8-C9 157°; C10-C11-C12-F13 -159° | 0.00
2: O1-C2-C3-N4 -144°; C5-C7-C8-C9 -163°; C10-C11-C12-F13 -94° | 0.93

### O=C[C@@H]1NC(=O)[C@@H]1c1ccc([N+](=O)[O-])cc1

1: O1-C2-C3-N4 -5°; C5-C7-C8-C9 -27°; C10-C11-N12-O13 179° | 0.00
2: O1-C2-C3-N4 -6°; C5-C7-C8-C9 -20°; C10-C11-N12-O13 2° | 0.08
3: O1-C2-C3-N4 -148°; C5-C7-C8-C9 -164°; C10-C11-N12-O13 -180° | 0.62